## Effects of one substituent, computed (isolated molecules, 298.15 K, from a machine-learned potential, ±2 kJ/mol)

### Bond dissociation enthalpy

{"substituent": "isopropyl", "molecule": "CC(C)c1cccnc1Br", "product": "CC(C)c1[c]ccnc1Br + [H]", "bond_dissociation_enthalpy_kj_per_mol": 465}
{"substituent": "ethyl", "molecule": "CCc1cccnc1Br", "product": "CCc1[c]ccnc1Br + [H]", "bond_dissociation_enthalpy_kj_per_mol": 469}
{"substituent": "methyl", "molecule": "Cc1cccnc1Br", "product": "Cc1[c]ccnc1Br + [H]", "bond_dissociation_enthalpy_kj_per_mol": 469}
{"substituent": "methoxy", "molecule": "COc1cccnc1Br", "product": "COc1[c]ccnc1Br + [H]", "bond_dissociation_enthalpy_kj_per_mol": 470}
{"substituent": "H", "molecule": "Brc1ccccn1", "product": "Brc1c[c]ccn1 + [H]", "bond_dissociation_enthalpy_kj_per_mol": 470}
{"substituent": "carboxy", "molecule": "O=C(O)c1cccnc1Br", "product": "O=C(O)c1[c]ccnc1Br + [H]", "bond_dissociation_enthalpy_kj_per_mol": 473}
{"substituent": "methoxycarbonyl", "molecule": "COC(=O)c1cccnc1Br", "product": "COC(=O)c1[c]ccnc1Br + [H]", "bond_dissociation_enthalpy_kj_per_mol": 474}
{"substituent": "trifluoromethyl", "molecule": "FC(F)(F)c1cccnc1Br", "product": "FC(F)(F)c1[c]ccnc1Br + [H]", "bond_dissociation_enthalpy_kj_per_mol": 476}
{"substituent": "acetyl", "molecule": "CC(=O)c1cccnc1Br", "product": "CC(=O)c1[c]ccnc1Br + [H]", "bond_dissociation_enthalpy_kj_per_mol": 477}
{"substituent": "acetoxy", "molecule": "CC(=O)Oc1cccnc1Br", "product": "CC(=O)Oc1[c]ccnc1Br + [H]", "bond_dissociation_enthalpy_kj_per_mol": 479}
{"substituent": "carbamoyl", "molecule": "NC(=O)c1cccnc1Br", "product": "NC(=O)c1[c]ccnc1Br + [H]", "bond_dissociation_enthalpy_kj_per_mol": 479}
{"substituent": "nitro", "molecule": "O=[N+]([O-])c1cccnc1Br", "product": "O=[N+]([O-])c1[c]ccnc1Br + [H]", "bond_dissociation_enthalpy_kj_per_mol": 482}

{"substituent": "silyl", "molecule": "O=C(Cc1ccc(Cl)cc1)C(O)[SiH3]", "product": "[O]C([SiH3])C(=O)Cc1ccc(Cl)cc1 + [H]", "bond_dissociation_enthalpy_kj_per_mol": 411}
{"substituent": "bromo", "molecule": "O=C(Cc1ccc(Cl)cc1)C(O)Br", "product": "[O]C(Br)C(=O)Cc1ccc(Cl)cc1 + [H]", "bond_dissociation_enthalpy_kj_per_mol": 432}
{"substituent": "H", "molecule": "O=C(CO)Cc1ccc(Cl)cc1", "product": "[O]CC(=O)Cc1ccc(Cl)cc1 + [H]", "bond_dissociation_enthalpy_kj_per_mol": 446}
{"substituent": "cyanomethyl", "molecule": "N#CCC(O)C(=O)Cc1ccc(Cl)cc1", "product": "N#CCC([O])C(=O)Cc1ccc(Cl)cc1 + [H]", "bond_dissociation_enthalpy_kj_per_mol": 448}
{"substituent": "isopropenyl", "molecule": "C=C(C)C(O)C(=O)Cc1ccc(Cl)cc1", "product": "C=C(C)C([O])C(=O)Cc1ccc(Cl)cc1 + [H]", "bond_dissociation_enthalpy_kj_per_mol": 451}
{"substituent": "methoxycarbonyl", "molecule": "COC(=O)C(O)C(=O)Cc1ccc(Cl)cc1", "product": "COC(=O)C([O])C(=O)Cc1ccc(Cl)cc1 + [H]", "bond_dissociation_enthalpy_kj_per_mol": 458}

### Hydrogenation of the C=O bond with [H][H]

{"substituent": "trifluoromethoxy", "molecule": "NCC(C=O)COC(F)(F)F", "product": "NCC(CO)COC(F)(F)F", "reaction_enthalpy_kj_per_mol": -81}
{"substituent": "cyclopropyl", "molecule": "NCC(C=O)CC1CC1", "product": "NCC(CO)CC1CC1", "reaction_enthalpy_kj_per_mol": -79}
{"substituent": "H", "molecule": "CC(C=O)CN", "product": "CC(CN)CO", "reaction_enthalpy_kj_per_mol": -78}
{"substituent": "mercapto", "molecule": "NCC(C=O)CS", "product": "NCC(CO)CS", "reaction_enthalpy_kj_per_mol": -77}
{"substituent": "carboxymethyl", "molecule": "NCC(C=O)CCC(=O)O", "product": "NCC(CO)CCC(=O)O", "reaction_enthalpy_kj_per_mol": -76}
{"substituent": "silyl", "molecule": "NCC(C=O)C[SiH3]", "product": "NCC(CO)C[SiH3]", "reaction_enthalpy_kj_per_mol": -75}
{"substituent": "tert-butyl", "molecule": "CC(C)(C)CC(C=O)CN", "product": "CC(C)(C)CC(CN)CO", "reaction_enthalpy_kj_per_mol": -73}
{"substituent": "2-thienyl", "molecule": "NCC(C=O)Cc1cccs1", "product": "NCC(CO)Cc1cccs1", "reaction_enthalpy_kj_per_mol": -70}